Effects of one substituent (computed, isolated molecules, 298.15 K, from a machine-learned potential, ±0.03 eV)

Bond dissociation enthalpy:

| substituent | molecule | product | bond dissociation enthalpy (eV) |
| --- | --- | --- | --- |
| fluoro | CCC(F)NC(=O)c1ccccc1 | CCC([NH])F + O=[C]c1ccccc1 | 4.136 |
| nitro | CCC(NC(=O)c1ccccc1)[N+](=O)[O-] | CCC([NH])[N+](=O)[O-] + O=[C]c1ccccc1 | 4.152 |
| methylthio | CCC(NC(=O)c1ccccc1)SC | CCC([NH])SC + O=[C]c1ccccc1 | 4.178 |
| phenyl | CCC(NC(=O)c1ccccc1)c1ccccc1 | CCC([NH])c1ccccc1 + O=[C]c1ccccc1 | 4.193 |
| isopropyl | CCC(NC(=O)c1ccccc1)C(C)C | CCC([NH])C(C)C + O=[C]c1ccccc1 | 4.198 |
| acetamido | CCC(NC(C)=O)NC(=O)c1ccccc1 | CCC([NH])NC(C)=O + O=[C]c1ccccc1 | 4.218 |
| formyl | CCC(C=O)NC(=O)c1ccccc1 | CCC([NH])C=O + O=[C]c1ccccc1 | 4.262 |
| acetyl | CCC(NC(=O)c1ccccc1)C(C)=O | CCC([NH])C(C)=O + O=[C]c1ccccc1 | 4.283 |

Hydrolysis of the C(=O)-O bond with O:

| substituent | molecule | product | reaction enthalpy (eV) |
| --- | --- | --- | --- |
| H | CC(=O)OCOc1ccccc1 | CC(=O)O + OCOc1ccccc1 | 0.032 |
| amino | NCC(=O)OCOc1ccccc1 | NCC(=O)O + OCOc1ccccc1 | 0.039 |
| acetyl | CC(=O)CC(=O)OCOc1ccccc1 | CC(=O)CC(=O)O + OCOc1ccccc1 | 0.057 |
| mercapto | O=C(CS)OCOc1ccccc1 | O=C(O)CS + OCOc1ccccc1 | 0.062 |
| bromo | O=C(CBr)OCOc1ccccc1 | O=C(O)CBr + OCOc1ccccc1 | 0.063 |
| isopropyl | CC(C)CC(=O)OCOc1ccccc1 | CC(C)CC(=O)O + OCOc1ccccc1 | 0.065 |

Proton affinity:

| substituent | molecule | product | proton affinity (eV) |
| --- | --- | --- | --- |
| nitro | CSCNC(=O)OC[N+](=O)[O-] | CSCNC(=O)[OH+]C[N+](=O)[O-] | 7.315 |
| carboxy | CSCNC(=O)OCC(=O)O | CSCNC(=O)[OH+]CC(=O)O | 7.850 |
| formyl | CSCNC(=O)OCC=O | CSCNC(=O)[OH+]CC=O | 7.929 |
| tert-butyl | CSCNC(=O)OCC(C)(C)C | CSCNC(=O)[OH+]CC(C)(C)C | 7.970 |
| methoxycarbonyl | COC(=O)COC(=O)NCSC | COC(=O)C[OH+]C(=O)NCSC | 8.049 |
| methoxy | COCOC(=O)NCSC | COC[OH+]C(=O)NCSC | 8.129 |
| ethynyl | C#CCOC(=O)NCSC | C#CC[OH+]C(=O)NCSC | 8.227 |
| methyl | CCOC(=O)NCSC | CC[OH+]C(=O)NCSC | 8.253 |